Geometry (calculated, isolated molecules, Å, at the energy minimum)

23
C9H11F2N
C -0.2123 2.0986 -1.3349
H 0.1361 -3.1552 1.3276
H -0.7072 -1.8025 2.0774
C 1.6000 0.3921 -1.5337
C 1.4474 -1.7123 -0.3914
F 0.1100 2.4342 -2.6125
C -0.4767 -2.2802 1.1243
H 2.1019 1.0616 -2.2166
C 0.2429 -1.3404 0.1974
C -0.2894 -0.0722 -0.0884
N -1.5162 0.3543 0.4818
H -1.2943 2.1079 -1.2347
H -1.4172 -2.6313 0.6945
H -0.7898 0.8391 2.4389
C 0.3882 0.7785 -0.9687
H 3.0726 -1.1585 -1.6810
C 2.1341 -0.8528 -1.2422
C -1.3754 1.2690 1.6196
H -2.3663 1.5240 1.9885
H 1.8589 -2.6883 -0.1691
F 0.2909 3.1005 -0.5463
H -0.8842 2.1832 1.2997
H -2.0541 -0.4492 0.7697
SMILES: CNc1c(C)cccc1C(F)F

22
C8H12N2
H 0.3927 -0.7169 -2.8039
H -1.8224 1.9102 2.0837
N -1.4133 -0.7446 -0.4232
H -1.3546 -1.0628 -1.3791
C -0.2912 0.0753 -0.1158
N -1.6393 1.0234 1.6438
C 1.0548 -0.9645 -1.9714
H 2.8834 0.8094 -1.0455
C 0.6321 1.8214 1.2755
C -1.5494 -1.9010 0.4680
H -2.4138 0.7208 1.0693
H -2.4288 -2.4734 0.1793
H -1.6855 -1.5498 1.4885
C 1.9562 0.8592 -0.4907
H 2.6417 2.4058 0.8277
C -0.4354 0.9928 0.9361
C 0.9066 0.0081 -0.8339
H 0.8242 -1.9842 -1.6598
H -0.6734 -2.5573 0.4477
H 0.5200 2.5248 2.0906
C 1.8208 1.7545 0.5629
H 2.0743 -0.9513 -2.3499
SMILES: CNc1c(C)cccc1N

42
C16H18N6O2
H -1.4271 1.1565 -2.5756
H -0.9998 -3.3050 -0.5397
C -0.2811 -2.7609 -1.1228
N 3.1292 1.8993 2.3690
C -0.2932 1.3869 -0.9527
C -0.3380 -1.2959 3.1169
H -0.2280 -3.5782 -3.1626
H -3.5339 1.8156 0.0396
C -0.4527 -1.5864 1.6548
C 2.3472 -0.2902 -1.4571
N 1.1466 -2.0074 -2.6853
C 1.3260 -1.3352 -1.5646
H 1.5021 -0.9911 1.0975
C 0.1349 -2.8931 -2.4175
C -2.8120 1.5970 -0.7408
H -2.4367 -0.8753 3.3188
C 2.1247 1.8930 1.7938
N -0.1912 2.1883 1.7192
H -1.4139 0.5673 3.2152
H 0.6117 -0.8069 3.3369
N -0.4729 1.0919 -2.2733
H 1.1503 2.1936 -3.0436
H 3.3707 -1.4137 -2.5705
O -1.3872 -0.4162 5.0468
C 2.2043 0.9010 -0.8542
H -2.9510 2.3159 -1.5515
C 0.5483 -1.4022 0.7970
H -1.8301 0.3706 5.3654
O 3.5108 -0.5899 -2.0878
H -3.0091 0.5990 -1.1378
C 0.5055 1.3610 -3.3200
H -0.0407 1.6301 -4.2207
C -1.4808 -0.4383 3.6292
N 0.4924 -1.7645 -0.5696
C 0.8953 1.8387 1.0407
C 0.9381 1.3782 -0.2868
C -1.4352 1.6891 -0.1610
H 1.1207 0.4909 -3.5369
H -1.3971 -1.9837 1.2969
N -1.3686 2.0659 1.1057
H 3.0771 1.5384 -0.7888
H -0.3557 -2.2342 3.6777
SMILES: CNc1c(C)nnc(C#N)c1/C=C(/O)c1nccn1/C=C/CCO

39
C14H18BN3O3
C 0.2752 1.8779 2.6987
H -3.4189 -0.9313 2.3017
H -0.5718 0.0412 0.1199
C 3.0460 0.7459 -1.1821
H -1.1439 -2.4994 -1.1161
H 0.8830 -5.1226 -3.9174
C -3.1969 2.2512 1.1683
C -1.7122 0.3449 2.5332
H 0.4242 1.5742 3.7359
C -1.9088 2.5478 1.6064
C -1.1476 1.6000 2.2898
H -1.4431 -1.1174 -2.1718
H 1.0195 0.0610 1.8233
H 3.1049 -2.6306 -3.4725
C -1.3159 -1.4295 -1.1349
N -0.2385 -0.7017 -0.4714
H 1.8463 2.5486 0.2884
C 1.6491 -1.3615 -1.8978
H -3.7699 2.9988 0.6383
N 2.8547 -1.1664 -2.3862
H -1.1371 -0.4029 3.0650
C 1.2547 1.6351 0.3584
C -3.7441 0.9971 1.4115
H -1.4882 3.5268 1.4141
C 1.0063 -0.4764 -0.9931
H 0.4708 2.9508 2.6456
H -4.7437 0.7646 1.0731
N 3.5854 -0.0999 -2.0425
H 2.2775 1.2138 2.2078
O 2.6279 -3.4377 -3.7484
C 1.2674 1.1247 1.8062
H 3.6678 1.5949 -0.9266
C 1.7740 0.6256 -0.6187
H -2.2279 -1.2034 -0.5878
H 0.2327 1.9094 0.0780
C -2.9984 0.0441 2.1001
O 0.9723 -2.4741 -2.2531
B 1.4315 -3.4577 -3.1307
O 0.5355 -4.4662 -3.3126
SMILES: CNc1c(CCCc2ccccc2)cnnc1OB(O)O

39
C11H18ClF3N4OSi
H 2.6428 3.1063 0.4608
H -2.7247 1.2253 0.2204
C -1.1870 -3.3892 2.4691
C 2.6608 2.8799 -0.6049
H 2.9566 3.7812 -1.1445
C 0.1209 -1.5391 1.3617
H -0.0716 4.5135 -1.3717
H -1.3094 3.2836 -1.1335
N -2.8752 0.8382 -0.7059
H -1.0115 -3.9716 3.3702
Cl 3.2280 -2.6532 1.9656
H -1.4220 -4.0709 1.6532
C 1.3141 -0.7707 1.3869
F -1.1119 -2.6653 -1.5939
C -2.1921 -2.5926 -0.8373
C 0.5769 0.7161 -0.2358
C -0.6356 0.0235 -0.3399
C -0.3056 3.5917 -0.8360
H 0.8714 -3.0456 2.4481
C 1.0610 1.9417 -3.0256
C -0.8340 -1.1224 0.4349
O -2.0160 -1.8517 0.2867
H -1.3036 1.1216 -1.8802
H -0.3325 3.8252 0.2296
N 0.0002 -2.5883 2.2379
Si 0.9967 2.2933 -1.1877
F -2.5385 -3.8302 -0.4863
H -2.0453 -2.7471 2.6419
H 3.1552 -0.3227 2.3187
H 1.8198 1.1879 -3.2396
H -3.4713 0.0283 -0.6086
H 2.0168 -1.2173 3.3693
H 0.1166 1.5787 -3.4343
N -1.6319 0.4037 -1.2552
N 1.5331 0.2790 0.6110
F -3.1942 -2.1080 -1.5646
C 2.3981 -1.0958 2.3585
H 3.4191 2.1146 -0.7659
H 1.3255 2.8483 -3.5732
SMILES: CNc1c(CCl)nc([Si](C)(C)C)c(NN)c1OC(F)(F)F

41
C14H22N2O2S
H -0.9683 3.5442 -1.2152
H -2.3110 -0.8926 -2.7738
C -1.6401 1.6383 -0.4855
H 1.3588 -0.4953 -0.7814
C 0.8084 0.5130 1.5823
H -2.5595 1.6256 -2.4590
C -0.4707 -0.1598 3.5219
H -0.2987 2.3527 -3.0556
H 0.1449 1.8539 3.1147
C 0.8052 -0.8101 1.1285
H 1.2145 2.6549 -2.1959
C -0.4721 -1.4810 3.0845
H -0.9799 -2.2533 3.6411
N 0.2421 -3.1235 1.4123
H 2.7527 -2.6062 0.7216
H 3.4460 -0.9985 0.4718
H 3.1306 -2.0613 -0.9158
H -1.2311 0.8738 0.1747
S 0.5425 3.0974 0.4562
C 0.1606 0.8250 2.7808
C 0.2682 2.1168 -2.1495
H -0.5260 -4.6330 2.2418
H 1.9739 1.2496 -0.0915
C -2.3812 0.9375 -1.6265
C -0.3687 -0.0606 -2.8665
C 2.7589 -1.7442 0.0570
O 0.5711 0.7326 -2.1486
C -0.5215 2.5872 -0.9272
H -3.3652 0.6403 -1.2620
H 0.1372 -1.0035 -3.0689
C 0.1633 -1.8021 1.8944
H -1.4399 -0.9508 -1.2484
O -0.9069 -3.8825 1.7811
H -2.3367 2.2185 0.1200
C -1.6585 -0.3176 -2.1119
H -0.5761 0.4274 -3.8253
H -0.9699 0.0970 4.4456
H 2.3248 2.0060 1.4472
H 0.2652 -3.0888 0.3969
C 1.5185 1.6096 0.8277
N 1.3947 -1.2368 -0.0936
SMILES: CNc1c(CS[C@@H]2CCCCOC2)cccc1NO